Geometry, computed (isolated molecules, Å, at the energy minimum)

51
C18H27FN4S
H -1.7699 -2.4705 2.2902
C -1.0508 1.9967 -0.1369
H -4.4557 0.1426 -2.4878
C 0.2048 -0.1379 0.2728
H -0.0283 3.0165 1.2609
H 0.0485 -2.9509 -0.1071
C 0.5951 1.2748 -1.8021
N 1.9794 1.3991 -1.8525
C 0.2968 0.3019 1.7560
C -1.5404 1.3155 -3.2458
H -1.8973 -0.6568 0.4226
F 0.5436 1.9884 -4.0005
C 2.7529 0.7437 -2.8944
H 3.7614 0.5818 -2.5206
C 1.4530 -0.8387 -0.2128
H 2.3223 -0.2240 -3.1703
C -0.8546 -2.5340 0.3456
H 2.3682 1.2920 -0.9326
C -3.6075 0.6177 -2.9554
H -1.0683 2.8295 -0.8358
H 1.2721 -2.4836 2.0709
H 1.3708 -1.2287 -1.2238
H 1.2558 0.8261 1.8319
C -0.9941 -1.0638 -0.0375
H -1.1591 -0.9989 -1.1125
N -2.4202 0.6426 -2.4256
H 2.8079 1.3557 -3.7899
H -0.7562 -0.6419 3.3559
H -1.6075 2.3379 -5.1962
H 2.2731 -0.5648 3.6228
H 2.7480 -0.6751 1.4551
C 2.5947 -1.0280 0.4458
H 1.1030 -0.9533 4.8805
C 0.2347 -0.7546 2.8990
C 1.2564 -0.3728 3.9708
H -1.7649 0.8391 2.0984
H 0.4053 -2.7500 3.5642
C -0.1353 1.4722 -2.9311
H -2.0112 1.4829 -0.1943
H -0.6245 1.6872 3.1219
C -0.7907 1.3367 2.1021
N -0.8864 2.4784 1.2126
N 0.0562 1.1264 -0.5256
H -0.8411 -3.9185 1.9669
H 1.1877 0.6843 4.2299
H 3.4139 -1.5587 -0.0195
C 0.3446 -2.2499 2.5936
C -2.0961 1.7933 -4.4091
S -3.7539 1.3924 -4.4781
H -1.6943 -3.0655 -0.1086
C -0.8420 -2.8341 1.8360
SMILES: C=C[C@@]12CCCC[C@@H](C)[C@@H]1CNCN2/C(NC)=C(/F)c1cscn1

51
C18H27FN4S
H -0.5132 2.9895 -2.7983
H -1.2984 2.3658 -0.7231
C 1.8313 -1.5085 4.0244
C 2.2155 -1.3288 -1.1647
H -1.1290 -3.1199 4.8100
H -4.3803 -0.1609 -0.3879
H -1.3407 2.8426 1.4762
H -4.1665 0.4422 1.2692
H -0.2124 -2.3732 -1.9562
C -3.6441 0.1026 0.3687
C 1.1406 -1.0183 -0.1211
H 0.8345 1.0078 1.9168
C -0.9218 -0.4282 -1.5168
C -0.2408 -1.7525 3.3274
H 3.3265 0.5322 -1.0393
H 1.5072 1.4799 -0.0689
C 2.0147 0.6268 -2.7655
H 2.8529 -1.1630 4.0505
S 1.2249 -2.5735 5.2245
H 1.8066 -1.9356 -1.9738
H -0.5803 1.3338 -3.4139
C 2.9215 -0.1369 -1.8045
H 1.7930 2.5847 -1.9770
H 1.6366 -0.6504 0.7777
H 3.7808 -0.5174 -2.3599
H 1.3723 -0.0936 -3.2783
N -2.7822 -1.0434 0.6158
C 0.0871 2.1526 -3.1522
F -2.4473 -2.3042 2.8954
N -0.4203 2.5160 1.2146
H 0.5857 2.4720 -4.0683
C -0.2912 -2.5568 4.4416
H -3.0432 0.9255 -0.0074
N 0.9821 -1.1590 3.1045
H -3.2917 -1.8323 0.9800
C 0.0219 -0.0069 -0.4212
C 1.1431 1.7166 -2.1360
C -1.3823 -1.5556 2.4567
C -0.3205 2.5112 -0.2498
C -0.9184 -1.5861 -2.1727
H 0.0575 3.4790 -0.5856
H 0.6637 -1.9562 0.1785
H 2.6148 1.1059 -3.5426
C 0.6267 1.4078 -0.7132
C -0.2272 1.1747 1.7454
H -1.6584 -1.7861 -2.9350
C -1.6048 -0.8278 1.3332
H 2.9584 -1.9541 -0.6632
N -0.7719 0.1735 0.8409
H -0.7268 1.0862 2.7067
H -1.6860 0.3003 -1.7622
SMILES: C=C[C@@]12CCCC[C@@H](C)[C@H]1CNCN2/C(NC)=C(/F)c1cscn1

51
C18H27FN4S
H -0.4736 0.7797 -2.6823
H -1.5797 -1.9407 -3.4979
C 0.4007 1.4811 -0.3112
C -0.9001 -1.0936 -3.5943
H 3.9953 -1.1733 -2.1316
H -2.6402 2.5300 0.3641
H -2.2828 -0.4017 0.7823
C 4.0810 -0.8960 -1.0926
N 3.0609 -0.5784 -0.3506
S 5.6082 -0.8462 -0.3135
N 0.3893 -0.4863 1.1122
H -2.1398 -2.0280 -0.8023
H 0.6080 -0.8700 -1.3894
H -2.8846 0.4801 -3.3518
H -0.9311 0.9416 4.4469
H 0.1173 -1.4834 -3.6506
H 1.3753 -2.1330 0.1710
C -2.6928 1.6540 -1.5734
H 1.2135 1.5416 3.4754
C -2.5172 0.3438 -2.3317
N 0.5519 0.9671 2.9743
H -0.9753 -0.4085 3.3117
H -1.1268 -0.5984 -4.5384
C -2.7574 1.5295 -0.0538
C 3.4770 -0.2748 0.9298
H -1.8749 2.3208 -1.8520
C 0.6097 -1.9191 0.9203
C 0.2259 2.7139 0.1601
N -0.6073 -2.5711 0.5106
C -1.0597 -0.1110 -2.4333
H -3.7667 1.2131 0.2213
H 0.8896 3.5146 -0.1357
H 1.2355 1.2815 -0.9749
C -0.3184 0.2355 3.8904
C -1.0496 -2.0635 -0.7957
H -1.3162 -2.3782 1.2057
H -1.6271 0.9462 1.6636
C 1.2052 0.2043 1.9984
H 0.9478 -2.3218 1.8739
C -0.3973 0.2571 0.0689
F 3.2226 0.6568 3.0480
H 5.3794 -0.1647 2.0319
C 2.5547 0.1563 1.9618
H -3.6125 2.1428 -1.9015
H -3.1403 -0.4421 -1.8930
C -0.4472 -0.6971 -1.1519
C -1.7891 0.5644 0.6568
C 4.8326 -0.3660 1.1286
H 0.2404 -0.3851 4.5973
H -0.5585 2.9555 0.8624
H -0.7556 -2.7793 -1.5642
SMILES: C=C[C@@]12CCCC[C@H](C)[C@@H]1CNCN2/C(NC)=C(/F)c1cscn1

20
C5H9ClF3OP
H -2.8765 -0.2247 2.3455
C -0.4913 -1.6005 1.1047
C 1.8931 -0.5967 -2.3233
F 2.9281 0.2303 -2.5004
H -1.3672 0.6101 2.7665
H -1.2271 -2.3176 1.4688
H -0.1134 1.0741 -1.9440
O 1.2093 -0.3327 -1.2039
C -2.1252 0.4816 1.9942
H -2.6214 1.4337 1.8095
H 0.0924 -2.0705 0.3180
H -0.6043 2.0671 0.1692
H 1.3985 1.7277 -1.2483
Cl 1.1255 1.2485 1.5062
C -0.0841 1.1084 0.1846
F 2.3535 -1.8311 -2.2439
C 0.6202 0.9733 -1.1434
P -1.4114 -0.1685 0.4373
F 1.1348 -0.4993 -3.4214
H 0.1664 -1.3132 1.9241
SMILES: CP(C)[C@@H](Cl)COC(F)(F)F

19
C8H9NS
H -3.2372 -0.3308 -2.0923
C -0.5901 -0.2391 -0.6899
C 0.9062 0.3940 1.0845
C 1.9671 0.1430 2.0658
N -0.6395 2.0037 0.1719
C 0.3313 1.6672 1.0166
H -2.0085 0.1737 -3.2874
H 3.3973 -1.0888 2.9915
H -2.7961 -1.4053 -3.4285
H 2.4373 -1.8800 1.6333
C -2.4207 -0.6629 -2.7288
H 2.2138 0.9864 2.7006
S -1.1490 -1.5005 -1.7762
H 0.8250 -1.5751 0.2109
C -1.0900 1.0655 -0.6635
C 2.6318 -1.0032 2.2351
H 0.6776 2.4481 1.6833
H -1.8802 1.3740 -1.3321
C 0.4239 -0.5698 0.2053
SMILES: C=Cc1cncc(SC)c1

20
C6H11FO2
C -1.2000 -0.6816 -0.7390
C 2.0263 0.1440 0.8868
H -1.7422 1.3043 -1.3479
H 1.7717 0.8226 2.9119
H -1.4802 -1.4048 0.0254
H -0.6049 -2.1782 -2.1687
H -1.9848 0.9827 0.3798
H 2.5621 -0.7766 1.1270
O 0.1889 -0.3283 -0.5115
C -1.2484 -1.3027 -2.1144
H -3.0995 0.3054 -0.8115
H -0.9250 -0.5850 -2.8671
H 2.4045 0.5204 -0.0602
C -2.0578 0.5589 -0.6185
C 2.2530 1.1444 1.9912
F 1.6903 2.3592 1.6222
H 3.3152 1.3115 2.1589
O -0.1640 -0.3819 1.7118
C 0.5633 -0.2075 0.7669
H -2.2685 -1.6069 -2.3432
SMILES: CC(C)OC(=O)CCF